Interaction energies, computed (gas phase, molecules kept rigid in the shapes that they have in contact, zero with the same shapes far apart, ±0.4 kJ/mol)

OCC(Br)Br and hydrogen chloride (Cl), O···Cl

distance (Å)  energy (kJ/mol)
2.75          -6.2
2.95          -19.8
3.15          -22.8
3.35          -21.2
3.55          -18.2
3.85          -13.4
4.15          -9.6
4.65          -5.5
5.15          -3.3
6.15          -1.3
7.15          -0.6
9.15          -0.2

hydrazine (NN) and neopentane (CC(C)(C)C), N···C

distance (Å)  energy (kJ/mol)
3.28          -5.2
3.48          -9.1
3.68          -10.0
3.88          -9.4
4.08          -8.3
4.38          -6.4
4.68          -4.8
5.18          -2.8
5.68          -1.7
6.68          -0.6
7.68          -0.3
9.68          -0.1

dimethylamine (CNC) and hydrogen sulfide (S), N···S

distance (Å)  energy (kJ/mol)
2.99          -9.0
3.19          -18.6
3.39          -20.7
3.59          -19.5
3.79          -17.0
4.09          -12.9
4.39          -9.4
4.89          -5.5
5.39          -3.3
6.39          -1.4
7.39          -0.7
9.39          -0.2